Molecules relaxed and distorted, computed positions (Å). Atoms in the order of the SMILES, hydrogens last

# CS/C=C/[C@H](Br)C=O

4.74 eV higher:
Positions:
C1 2.84 0.00 1.69
S2 1.84 -0.91 0.94
C3 0.51 -0.23 0.33
C4 -0.63 -0.50 -0.05
C5 -1.71 0.33 -0.85
Br6 -3.16 0.40 0.35
C7 -2.18 -0.24 -2.16
O8 -2.14 0.26 -3.11
H9 3.69 -0.17 2.20
H10 2.28 0.67 2.57
H11 3.00 0.94 1.06
H12 0.80 0.97 -0.03
H13 -0.86 -1.60 0.09
H14 -1.26 1.36 -0.82
H15 -2.61 -1.29 -1.99

Relaxed:
Positions:
C1 2.78 0.23 1.71
S2 1.81 -1.05 0.88
C3 0.52 -0.07 0.24
C4 -0.68 -0.56 -0.10
C5 -1.70 0.29 -0.76
Br6 -3.33 0.37 0.35
C7 -2.17 -0.29 -2.07
O8 -2.08 0.31 -3.12
H9 3.68 -0.26 2.08
H10 2.23 0.65 2.54
H11 3.06 1.01 1.00
H12 0.75 0.98 0.09
H13 -0.92 -1.60 0.08
H14 -1.37 1.31 -0.90
H15 -2.59 -1.31 -2.02

# F[C@H]1CC[C@@H](c2ccccc2)C1

2.08 eV higher:
Positions:
F1 -0.44 0.70 -2.85
C2 -0.31 1.86 -2.02
C3 -1.56 2.13 -1.22
C4 -1.56 0.99 -0.17
C5 -0.11 0.92 0.22
C6 0.34 -0.48 0.71
C7 0.60 -0.63 2.11
C8 0.92 -2.05 2.46
C9 0.93 -3.10 1.56
C10 0.69 -2.83 0.16
C11 0.34 -1.45 -0.22
C12 0.76 1.52 -0.91
H13 0.17 2.64 -2.61
H14 -1.41 3.08 -0.85
H15 -2.36 2.11 -1.98
H16 -2.21 1.19 0.60
H17 -1.73 0.08 -0.73
H18 0.08 1.57 1.10
H19 0.58 0.09 2.80
H20 1.15 -2.17 3.48
H21 1.27 -4.07 1.81
H22 0.73 -3.56 -0.60
H23 0.17 -1.37 -1.17
H24 1.43 0.72 -1.31
H25 1.28 2.32 -0.62

Relaxed:
Positions:
F1 -0.43 0.72 -2.83
C2 -0.22 1.84 -2.01
C3 -1.51 2.11 -1.26
C4 -1.53 1.00 -0.22
C5 -0.06 0.91 0.27
C6 0.32 -0.48 0.72
C7 0.62 -0.74 2.05
C8 0.95 -2.02 2.47
C9 0.99 -3.06 1.56
C10 0.70 -2.81 0.22
C11 0.36 -1.53 -0.20
C12 0.78 1.46 -0.92
H13 0.11 2.64 -2.66
H14 -1.43 3.09 -0.79
H15 -2.37 2.12 -1.93
H16 -2.22 1.19 0.61
H17 -1.82 0.06 -0.69
H18 0.06 1.58 1.12
H19 0.59 0.07 2.77
H20 1.18 -2.20 3.51
H21 1.25 -4.06 1.88
H22 0.73 -3.62 -0.50
H23 0.14 -1.35 -1.24
H24 1.49 0.73 -1.30
H25 1.33 2.34 -0.62

# OCc1cc([SiH3])no1

1.01 eV higher:
Positions:
O1 -1.72 2.38 -0.01
C2 -1.03 1.90 1.12
C3 -0.28 0.69 0.69
C4 -0.19 0.02 -0.48
C5 0.75 -1.05 -0.05
Si6 1.35 -2.41 -1.30
N7 1.10 -1.02 1.05
O8 0.48 0.10 1.62
H9 -2.24 3.15 0.26
H10 -0.32 2.64 1.51
H11 -1.71 1.62 1.93
H12 -0.69 0.27 -1.40
H13 2.49 -1.91 -2.09
H14 1.77 -3.55 -0.47
H15 0.27 -2.82 -2.23

Relaxed:
Positions:
O1 -1.72 2.38 -0.01
C2 -1.03 1.90 1.12
C3 -0.28 0.69 0.69
C4 -0.19 0.02 -0.48
C5 0.70 -1.06 -0.20
Si6 1.35 -2.41 -1.30
N7 1.10 -1.02 1.05
O8 0.48 0.10 1.62
H9 -2.24 3.15 0.26
H10 -0.32 2.64 1.51
H11 -1.71 1.62 1.93
H12 -0.69 0.27 -1.40
H13 2.49 -1.91 -2.09
H14 1.77 -3.55 -0.47
H15 0.27 -2.82 -2.23